Conformers (computed, gas phase, atoms numbered as in the SMILES, hydrogens last, ±0.4 kJ/mol)

**O=[N+]([O-])OCc1ccccc1**

conformer: shape | relative energy (kJ/mol)
1: O1-N2-O4-C5 172°; N2-O4-C5-C6 -74°; O4-C5-C6-C7 -62° | 0.00
2: O1-N2-O4-C5 180°; N2-O4-C5-C6 180°; O4-C5-C6-C7 -90° | 1.69

**BrCO[SiH2]c1cccs1**

1: Br1-C2-O3-Si4 72°; C2-O3-Si4-C5 -91°; O3-Si4-C5-C6 100° | 0.00
2: Br1-C2-O3-Si4 -67°; C2-O3-Si4-C5 -155°; O3-Si4-C5-C6 104° | 1.69
3: Br1-C2-O3-Si4 -179°; C2-O3-Si4-C5 -54°; O3-Si4-C5-C6 115° | 7.31
4: Br1-C2-O3-Si4 180°; C2-O3-Si4-C5 180°; O3-Si4-C5-C6 0° | 14.09